Heats of reaction, calculated (gas phase, 298.15 K, ±0.6 kcal/mol):

| reaction | type | reaction enthalpy (kcal/mol) | Gibbs energy of reaction (kcal/mol) |
| --- | --- | --- | --- |
| CC(CC(N)=O)C(C)(C)C + ClCl = CC(C(Cl)C(N)=O)C(C)(C)C + Cl | chlorination of a saturated carbon | -28.2 | -26.4 |
| CC(CC(N)=O)C(C)(C)C + C = CC(C)(C)C + CCCC(N)=O | exchange of groups with methane | 1.0 | -0.3 |
| CC(CC(N)=O)C(C)(C)C + O = CC(CC(=O)O)C(C)(C)C + N | hydrolysis of the C(=O)-N bond | 0.5 | 1.2 |
| CC(CC(N)=O)C(C)(C)C + ClCl = CC(C)(C)C(C)(Cl)CC(N)=O + Cl | chlorination of a saturated carbon | -31.5 | -29.2 |
| CC(=O)CN=CCS(C)(=O)=O + ClCl = CC(=O)C(Cl)N=CCS(C)(=O)=O + Cl | chlorination of a saturated carbon | -29.2 | -28.3 |
| CC(=O)CN=CCS(C)(=O)=O + CN = CN=C(C)CN=CCS(C)(=O)=O + O | imine formation with methylamine | -0.9 | 0.4 |
| CC(=O)CN=CCS(C)(=O)=O + ClCl = CC(=O)CN=CCS(=O)(=O)CCl + Cl | chlorination of a saturated carbon | -20.7 | -20.2 |
| CC(=O)CN=CCS(C)(=O)=O + NO = CC(CN=CCS(C)(=O)=O)=NO + O | oxime formation | -10.0 | -9.0 |
| CC(=O)CN=CCS(C)(=O)=O + [H][H] = CC(=O)CNCCS(C)(=O)=O | hydrogenation of the C=N bond | -21.8 | -12.2 |
| CC(=O)CN=CCS(C)(=O)=O + C = CC=O + CCN=CCS(C)(=O)=O | exchange of groups with methane | 8.6 | 6.1 |
| CC(=O)CN=CCS(C)(=O)=O + [H][H] = CC(O)CN=CCS(C)(=O)=O | hydrogenation of the C=O bond | -16.2 | -6.2 |
| CC(=O)CN=CCS(C)(=O)=O + CO = COC(C)(O)CN=CCS(C)(=O)=O | addition of methanol to the carbonyl group | -12.3 | 1.8 |
| O=[N+]([O-])C1CO1 + ClCl = O=[N+]([O-])C1(Cl)CO1 + Cl | chlorination of a saturated carbon | -23.9 | -23.2 |
| O=[N+]([O-])C1CO1 + 3 [H][H] = NC1CO1 + 2 O | reduction of the nitro group with hydrogen | -112.0 | -108.5 |
| O=[N+]([O-])C1CO1 + O = O=[N+]([O-])C(O)CO | opening of the epoxide with water | -28.0 | -17.2 |
| O=[N+]([O-])C1CO1 + ClCl = O=[N+]([O-])C1OC1Cl + Cl | chlorination of a saturated carbon | -27.8 | -27.4 |
| C=CCC=CCSC + ClCl = C=CCC=CCSCCl + Cl | chlorination of a saturated carbon | -29.0 | -27.4 |
| C=CCC=CCSC + C=CC=C = C=CCC1CC=CCC1CSC | Diels-Alder reaction with 1,3-butadiene | -37.8 | -22.5 |
| C=CCC=CCSC + ClCl = C=CCC=CC(Cl)SC + Cl | chlorination of a saturated carbon | -28.2 | -27.7 |
| C=CCC=CCSC + BrBr = CSCC=CCC(Br)CBr | addition of bromine to the C=C bond | -29.7 | -17.2 |
| C=CCC=CCSC + Cl = CSCC=CCCCCl | addition of hydrogen chloride to the C=C bond | -14.7 | -4.0 |
| C=CCC=CCSC + [H][H] = CCCC=CCSC | hydrogenation of the C=C bond | -30.4 | -21.8 |
| C=CCC=CCSC + OO = C=CCC=CCS(C)=O + O | oxidation of the sulfur atom with hydrogen peroxide | -52.0 | -50.4 |
| C=CCC=CCSC + C=CC=C = CSCC=CCC1CC=CCC1 | Diels-Alder reaction with 1,3-butadiene | -40.2 | -25.1 |